Distorted molecules: computed positions (Å), relaxed positions (Å), forces (kcal/mol/Å, ±0.2) and work on the way back, half of force times distance (kcal/mol); atoms in the order of the SMILES, hydrogens last

# CC(=O)COCC1CC1

{"atoms": ["C", "C", "O", "C", "O", "C", "C", "C", "C", "H", "H", "H", "H", "H", "H", "H", "H", "H", "H", "H", "H"],
 "positions": [[-0.53, -1.714, -2.563], [-1.184, -2.275, -1.279], [-1.77, -3.458, -1.265], [-0.745, -1.71, 0.019], [-0.041, -0.633, -0.076], [0.283, 0.136, 1.043], [1.154, 1.264, 0.913], [0.924, 2.429, 1.845], [0.344, 2.486, 0.482], [0.599, -1.713, -2.456], [-0.776, -2.305, -3.437], [-0.688, -0.672, -2.571], [-0.129, -2.406, 0.706], [-1.7, -1.443, 0.662], [-0.598, 0.206, 1.63], [0.656, -0.677, 1.823], [2.1, 0.944, 0.384], [0.31, 2.282, 2.639], [1.649, 3.059, 2.04], [0.82, 3.278, -0.228], [-0.755, 2.658, 0.221]],
 "relaxed_positions": [[-0.51, -1.749, -2.547], [-1.088, -2.366, -1.308], [-1.774, -3.365, -1.323], [-0.787, -1.709, 0.026], [-0.049, -0.527, -0.152], [0.256, 0.092, 1.084], [1.078, 1.311, 0.831], [0.991, 2.446, 1.812], [0.385, 2.582, 0.443], [0.573, -1.68, -2.456], [-0.787, -2.346, -3.409], [-0.874, -0.728, -2.65], [-0.236, -2.435, 0.637], [-1.742, -1.514, 0.527], [-0.672, 0.369, 1.6], [0.795, -0.617, 1.724], [2.045, 1.124, 0.384], [0.318, 2.332, 2.649], [1.893, 2.997, 2.027], [0.875, 3.232, -0.266], [-0.692, 2.55, 0.365]],
 "forces": [[22.9, -25.0, 36.1], [-1.9, -144.1, -30.1], [46.2, 127.8, -4.1], [-69.5, -50.9, 105.9], [77.3, 126.9, -75.1], [-12.4, -133.0, 84.6], [2.6, 16.8, -53.1], [-39.3, -58.9, -59.3], [1.1, 75.2, -61.7], [-26.7, -11.2, 6.2], [-9.1, 7.3, -0.2], [-16.6, 28.7, -15.5], [-28.6, -4.5, -27.4], [24.3, -21.5, -22.8], [-37.6, 37.9, 4.0], [16.7, 24.6, -27.5], [-21.1, 27.4, 19.7], [-41.7, -14.9, 48.4], [86.5, 63.8, 17.8], [-4.3, -37.9, 32.4], [31.1, -34.4, 21.7]],
 "work": [[1.0], [6.9], [6.0], [1.8], [9.3], [4.8], [2.5], [-0.8], [4.8], [0.2], [-0.1], [1.4], [2.5], [1.8], [4.4], [3.3], [3.0], [-0.3], [8.5], [0.1], [4.4]]}

Sum of the work: 65.4 kcal/mol. Energy above the relaxed shape: 66.7 kcal/mol

# C=C/C=C(\Cl)C(N)=O

{"atoms": ["C", "C", "C", "C", "Cl", "C", "N", "O", "H", "H", "H", "H", "H", "H"],
 "positions": [[1.884, 0.908, 2.214], [0.803, 1.06, 1.432], [0.527, -0.155, 0.378], [-0.473, 0.067, -0.529], [-1.824, 1.219, -0.335], [-0.723, -0.937, -1.448], [-1.823, -0.932, -2.119], [0.205, -1.985, -1.527], [1.988, 1.565, 2.876], [2.604, 0.107, 2.274], [-0.139, 1.682, 1.678], [1.079, -0.703, 0.289], [-1.854, -1.58, -2.864], [-2.453, -0.216, -2.13]],
 "relaxed_positions": [[1.841, 0.859, 2.266], [0.766, 0.966, 1.473], [0.491, 0.01, 0.425], [-0.545, 0.036, -0.425], [-1.742, 1.292, -0.364], [-0.691, -1.035, -1.464], [-1.768, -0.944, -2.274], [0.134, -1.927, -1.55], [2.038, 1.58, 3.045], [2.543, 0.044, 2.147], [0.075, 1.787, 1.606], [1.171, -0.822, 0.287], [-1.879, -1.648, -2.98], [-2.433, -0.2, -2.191]],
 "forces": [[-36.6, -87.2, -101.1], [-43.4, -91.6, -27.3], [-445.1, 555.2, 94.2], [15.3, 18.2, 76.4], [25.7, -1.3, 4.6], [125.4, -158.4, -20.4], [0.9, -51.4, -41.4], [-105.1, 115.4, -2.3], [25.6, 124.0, 129.4], [-2.0, -4.2, -20.0], [51.5, -12.2, -14.5], [429.9, -439.2, -70.8], [-5.2, -17.0, -11.7], [-37.1, 49.6, 4.9]],
 "work": [[0.3], [4.5], [56.0], [3.1], [0.9], [9.9], [3.5], [7.1], [12.5], [1.5], [5.4], [46.0], [1.3], [-0.1]]}

Sum of the work: 152.1 kcal/mol. Energy above the relaxed shape: 131.1 kcal/mol

# CC/C=C/[C@@H](O)CO

{"atoms": ["C", "C", "C", "C", "C", "O", "C", "O", "H", "H", "H", "H", "H", "H", "H", "H", "H", "H", "H", "H"],
 "positions": [[2.432, 2.142, -0.6], [2.083, 0.966, 0.31], [0.612, 0.697, 0.337], [0.036, -0.442, -0.05], [-1.439, -0.673, -0.023], [-1.94, -0.98, -1.329], [-1.817, -1.874, 0.822], [-3.209, -2.102, 0.798], [3.501, 2.346, -0.584], [2.163, 1.948, -1.546], [1.911, 3.045, -0.283], [2.426, 1.184, 1.324], [2.61, 0.068, -0.018], [-0.022, 1.507, 0.688], [0.643, -1.263, -0.418], [-1.951, 0.21, 0.372], [-1.746, -0.238, -1.905], [-1.268, -2.748, 0.454], [-1.535, -1.697, 1.857], [-3.468, -2.082, -0.127]],
 "relaxed_positions": [[2.432, 2.142, -0.6], [2.083, 0.966, 0.31], [0.612, 0.697, 0.337], [0.036, -0.442, -0.05], [-1.439, -0.673, -0.023], [-1.94, -0.98, -1.329], [-1.817, -1.874, 0.822], [-3.209, -2.102, 0.798], [3.501, 2.346, -0.584], [2.139, 1.931, -1.628], [1.911, 3.045, -0.283], [2.426, 1.184, 1.324], [2.61, 0.068, -0.018], [-0.022, 1.507, 0.688], [0.643, -1.263, -0.418], [-1.951, 0.21, 0.372], [-1.746, -0.238, -1.905], [-1.268, -2.748, 0.454], [-1.535, -1.697, 1.857], [-3.468, -2.082, -0.127]],
 "forces": [[21.7, 15.7, 75.1], [1.1, 0.5, 1.8], [-0.1, -0.7, -0.4], [0.1, 0.0, -0.1], [-0.1, 0.3, 0.4], [-0.1, 0.1, -0.4], [0.0, -0.4, -0.9], [-0.1, 0.1, 0.6], [0.1, 0.4, 1.7], [-22.8, -16.7, -80.0], [0.5, 0.6, 1.7], [-0.2, -0.5, -0.1], [-0.2, 0.1, 0.1], [-0.2, 0.3, 0.2], [-0.1, 0.2, 0.1], [0.2, -0.2, -0.1], [0.0, -0.2, 0.1], [0.0, 0.3, 0.1], [0.1, 0.1, 0.4], [0.0, -0.1, -0.3]],
 "work": [[0.0], [0.0], [0.0], [0.0], [0.0], [0.0], [0.0], [0.0], [0.0], [3.7], [0.0], [0.0], [0.0], [0.0], [0.0], [0.0], [0.0], [0.0], [0.0], [0.0]]}

Sum of the work: 3.7 kcal/mol. Energy above the relaxed shape: 3.4 kcal/mol

# CO/C(CC#N)=N\O

{"atoms": ["C", "O", "C", "C", "C", "N", "N", "O", "H", "H", "H", "H", "H", "H"],
 "positions": [[1.672, 0.23, -1.002], [0.473, -0.558, -0.617], [-0.232, -0.261, 0.462], [-1.771, -0.61, 0.271], [-2.161, 0.393, -0.76], [-2.725, 1.234, -1.613], [0.037, -0.081, 1.551], [1.528, 0.026, 1.701], [1.694, 0.185, -2.164], [2.535, -0.053, -0.475], [1.485, 1.306, -0.672], [-1.852, -1.584, -0.086], [-2.323, -0.519, 1.211], [1.758, 0.246, 2.586]],
 "relaxed_positions": [[1.622, 0.248, -1.007], [0.459, -0.552, -0.736], [-0.248, -0.331, 0.378], [-1.721, -0.549, 0.183], [-2.275, 0.401, -0.784], [-2.706, 1.161, -1.54], [0.131, -0.025, 1.558], [1.528, 0.051, 1.675], [1.743, 0.209, -2.083], [2.494, -0.155, -0.506], [1.453, 1.273, -0.687], [-1.885, -1.56, -0.192], [-2.229, -0.441, 1.136], [1.633, 0.273, 2.602]],
 "forces": [[-58.6, 47.2, -31.1], [30.3, 11.6, -31.7], [-114.6, -95.2, -258.7], [39.8, 70.2, -7.7], [-132.5, 141.3, -149.5], [113.3, -158.8, 162.0], [131.3, 74.1, 315.4], [-24.3, -11.1, -43.2], [4.2, -2.6, 53.2], [22.3, -22.0, 6.3], [3.0, -30.1, -16.1], [-2.0, -37.3, -19.6], [4.5, 7.4, -7.5], [-16.8, 5.4, 27.9]],
 "work": [[2.0], [1.7], [15.1], [3.5], [9.9], [12.8], [9.3], [0.4], [2.2], [0.6], [0.6], [0.6], [0.8], [1.3]]}

Sum of the work: 60.8 kcal/mol. Energy above the relaxed shape: 64.2 kcal/mol

# O=C/C=C/[N+](=O)[O-]

{"atoms": ["O", "C", "C", "C", "N", "O", "O", "H", "H", "H"],
 "positions": [[2.081, 1.975, -0.508], [1.107, 1.54, -0.078], [0.606, 0.143, -0.243], [-0.574, -0.16, 0.203], [-1.09, -1.53, 0.162], [-2.209, -1.795, 0.491], [-0.275, -2.369, -0.44], [0.24, 2.213, 0.421], [1.314, -0.505, -0.682], [-1.328, 0.456, 0.653]],
 "relaxed_positions": [[2.127, 1.98, -0.443], [1.046, 1.585, -0.078], [0.621, 0.179, -0.223], [-0.583, -0.188, 0.204], [-1.042, -1.566, 0.081], [-2.168, -1.787, 0.507], [-0.295, -2.388, -0.423], [0.313, 2.264, 0.387], [1.3, -0.53, -0.674], [-1.319, 0.452, 0.663]],
 "forces": [[96.3, 34.1, -33.4], [-154.5, -6.1, 44.1], [44.9, 32.0, 0.6], [-48.5, -28.4, 23.8], [85.2, -53.8, -82.2], [-17.7, 5.0, 17.5], [-53.4, 45.5, 46.8], [39.6, -19.1, -12.1], [5.0, -23.4, -8.1], [3.2, 14.1, 3.2]],
 "work": [[1.2], [4.6], [0.9], [0.6], [6.3], [-0.2], [0.5], [1.2], [0.2], [0.0]]}

Sum of the work: 15.4 kcal/mol. Energy above the relaxed shape: 16.3 kcal/mol

# C[Si](C)(C)O/C=C\OC(F)(F)F

{"atoms": ["C", "Si", "C", "C", "O", "C", "C", "O", "C", "F", "F", "F", "H", "H", "H", "H", "H", "H", "H", "H", "H", "H", "H"],
 "positions": [[0.627, 0.747, 2.817], [-0.013, -0.114, 1.274], [1.495, -0.705, 0.221], [-0.723, -1.98, 1.771], [-1.067, 0.698, 0.451], [-1.748, 0.185, -0.637], [-1.276, 0.502, -1.926], [-0.057, 1.332, -2.11], [0.323, 1.093, -3.354], [0.97, 0.056, -3.357], [1.554, 1.861, -3.357], [-0.256, 1.571, -4.274], [0.901, 1.742, 2.428], [1.187, 0.251, 3.597], [-0.461, 0.807, 3.534], [2.238, -1.085, 0.597], [1.356, -1.144, -0.639], [2.026, 0.364, -0.088], [0.138, -2.509, 2.349], [-0.891, -2.419, 0.906], [-1.58, -1.696, 2.443], [-2.714, -0.271, -0.374], [-1.879, 0.328, -2.793]],
 "relaxed_positions": [[0.507, 0.754, 2.814], [0.061, -0.245, 1.321], [1.523, -0.537, 0.215], [-0.728, -1.866, 1.781], [-1.07, 0.688, 0.525], [-1.703, 0.295, -0.604], [-1.283, 0.588, -1.831], [-0.129, 1.337, -2.008], [0.498, 1.157, -3.183], [0.884, -0.109, -3.363], [1.564, 1.929, -3.2], [-0.275, 1.475, -4.225], [0.921, 1.72, 2.524], [1.25, 0.236, 3.421], [-0.369, 0.936, 3.437], [2.264, -1.161, 0.716], [1.228, -1.044, -0.705], [1.999, 0.404, -0.061], [-0.025, -2.499, 2.325], [-1.043, -2.417, 0.893], [-1.603, -1.715, 2.415], [-2.635, -0.242, -0.486], [-1.835, 0.316, -2.717]],
 "forces": [[-108.6, 11.8, 19.9], [88.1, -140.6, 50.6], [-126.5, 236.6, -11.7], [52.6, 106.9, 119.1], [-48.7, 29.1, -40.3], [35.5, 41.9, -49.4], [-2.8, 13.3, 85.8], [-126.9, -35.0, 40.1], [212.8, 118.1, 155.5], [-5.5, -204.3, -55.6], [1.9, 65.0, -2.6], [-124.0, 17.8, -138.9], [5.6, -3.8, 26.3], [21.6, -1.2, -15.5], [62.0, 11.8, -50.4], [168.3, -102.6, 115.4], [-32.0, -52.5, -107.0], [-30.3, -49.3, 7.5], [-38.0, 22.3, -20.9], [-31.4, -54.9, -87.0], [12.0, -27.2, -16.8], [15.0, 1.3, -15.7], [-0.6, -4.6, -8.5]],
 "work": [[6.5], [13.7], [18.1], [6.6], [-1.6], [2.3], [4.7], [6.5], [35.7], [17.3], [2.0], [-3.1], [1.4], [2.1], [6.1], [13.0], [3.0], [-0.5], [3.5], [2.9], [0.4], [1.5], [-0.3]]}

Sum of the work: 141.5 kcal/mol. Energy above the relaxed shape: 145.1 kcal/mol

# S[SiH2]OCBr

{"atoms": ["S", "Si", "O", "C", "Br", "H", "H", "H", "H", "H"],
 "positions": [[0.394, -2.143, 0.441], [-0.368, -0.742, -1.02], [-0.876, 0.651, -0.288], [-0.309, 1.209, 0.869], [1.55, 1.749, 0.5], [1.59, -1.571, 0.495], [-1.547, -1.304, -1.652], [0.682, -0.402, -1.995], [-0.805, 2.106, 1.073], [-0.219, 0.547, 1.672]],
 "relaxed_positions": [[0.381, -2.164, 0.384], [-0.362, -0.749, -1.01], [-0.906, 0.624, -0.269], [-0.313, 1.206, 0.824], [1.553, 1.743, 0.472], [1.578, -1.568, 0.48], [-1.547, -1.334, -1.641], [0.683, -0.411, -1.983], [-0.827, 2.125, 1.074], [-0.238, 0.528, 1.67]],
 "forces": [[-13.1, 3.2, -10.5], [13.6, 2.7, 13.2], [2.0, 0.8, 19.9], [12.1, -6.8, -60.1], [3.1, 1.3, 2.1], [7.1, 4.2, -0.3], [-5.1, -4.0, -1.7], [-1.0, -2.9, 1.3], [-16.5, 25.4, 10.6], [-2.2, -23.9, 25.4]],
 "work": [[0.4], [0.1], [0.1], [1.3], [0.0], [0.0], [0.1], [0.0], [0.4], [0.2]]}

Sum of the work: 2.6 kcal/mol. Energy above the relaxed shape: 2.6 kcal/mol